Distorted molecules: calculated positions (nm) and forces (kJ/mol/nm, ±9); atoms in the order of the SMILES, hydrogens last

**C=CC/C=C/C=C/F**

Energy above the relaxed shape: 642.4 kJ/mol

atom x y z Fx Fy Fz
C1 0.0136 0.2541 -0.2280 -638 -10505 -10306
C2 0.0321 0.1216 -0.1989 1283 8863 7844
C3 0.0695 0.1285 -0.0401 2628 -9633 -2116
C4 -0.0194 0.0243 0.0426 1739 4408 -3150
C5 0.0268 -0.0913 0.0886 -8753 6325 -2733
C6 -0.0647 -0.1616 0.1460 -6708 -9401 8137
C7 -0.0427 -0.2836 0.2205 -342 110 -575
F8 -0.1453 -0.3596 0.3042 2406 2513 -2518
H9 -0.0017 0.3340 -0.1845 -604 6995 4707
H10 -0.0184 0.2501 -0.3449 595 1188 2306
H11 0.0119 0.0383 -0.2455 -519 -3853 -2521
H12 0.0819 0.2078 0.0168 -76 4520 1366
H13 0.1879 0.0783 -0.0325 -2829 1192 -245
H14 -0.1169 0.0747 0.0375 -268 -1465 754
H15 0.1131 -0.1095 0.0930 11982 -2689 75
H16 -0.1712 -0.1413 0.1789 1128 944 -1347
H17 0.0507 -0.3448 0.2160 -1025 488 319

**C=C[C@@H](OC/C=C\[N+](=O)[O-])OC(F)(F)F**

Energy above the relaxed shape: 136.7 kJ/mol

atom x y z Fx Fy Fz
C1 -0.3088 0.1805 0.0860 -2565 964 3905
C2 -0.2306 0.0847 0.1223 1527 -1808 718
C3 -0.1323 0.0280 0.0271 1342 -2080 1581
O4 -0.0054 0.0298 0.0814 -1099 899 2091
C5 0.0998 -0.0035 0.0003 2545 -1181 1044
C6 0.2326 0.0138 0.0891 -5325 269 -703
C7 0.3541 0.0026 0.0572 2156 -870 -4607
N8 0.3950 -0.0346 -0.0888 -1407 -1254 613
O9 0.3048 -0.0668 -0.1723 1807 1061 1681
O10 0.5152 -0.0483 -0.1048 -425 352 -320
O11 -0.1586 -0.1193 0.0114 -447 2006 111
C12 -0.2020 -0.1438 -0.1100 -1025 -3131 -525
F13 -0.2232 -0.2768 -0.1157 -368 -79 280
F14 -0.3116 -0.0849 -0.1532 -1529 831 952
F15 -0.1199 -0.1198 -0.2061 2777 863 -1489
H16 -0.3802 0.2206 0.1650 848 -328 -1455
H17 -0.3094 0.2147 -0.0080 -148 1477 -3104
H18 -0.2357 0.0425 0.2230 315 36 -420
H19 -0.1270 0.0713 -0.0689 -527 631 -1203
H20 0.0969 -0.1095 -0.0303 -91 502 -137
H21 0.1007 0.0624 -0.0825 373 421 -1124
H22 0.2168 0.0417 0.1897 -530 181 974
H23 0.4370 0.0175 0.1153 1793 235 1134